## Calculated tautomers (gas phase, 298.15 K, ±1.7 kJ/mol)

tautomer A: tautomer B; ΔH (A to B) (kJ/mol); ΔG (A to B) (kJ/mol)
- O=c1cc(CO)cc[nH]1: OCc1ccnc(O)c1; -1.0; -0.5
- O=c1cc(Cc2ccccc2)cc[nH]1: Oc1cc(Cc2ccccc2)ccn1; -0.2; 0.3
- O=c1cc(Cl)cc[nH]1: Oc1cc(Cl)ccn1; -2.8; -2.2